Tautomeric equilibria (calculated, gas phase, 298.15 K, ±0.6 kcal/mol)

| tautomer A | tautomer B | ΔH (A to B) (kcal/mol) | ΔG (A to B) (kcal/mol) |
| --- | --- | --- | --- |
| COC(O)=C1CC(=O)N(C(F)(F)F)C1 | COC(=O)C1CC(=O)N(C(F)(F)F)C1 | -26.4 | -25.7 |
| COC(O)=C1C=C(O)N(C(F)(F)F)C1 | COC(=O)C1CC(=O)N(C(F)(F)F)C1 | -45.3 | -44.8 |
| COC(=O)C1C=C(O)N(C(F)(F)F)C1 | COC(=O)C1CC(=O)N(C(F)(F)F)C1 | -22.0 | -22.3 |
| NCCS(=O)(=O)NC=[N+]([O-])O | NCCS(=O)(=O)NC[N+](=O)[O-] | -11.0 | -10.9 |
| CC(O)=CNS(=O)(=O)CN=C(C)O | CC(=O)CNS(=O)(=O)CNC(C)=O | -25.2 | -25.9 |
| C=C(O)CNS(=O)(=O)CNC(C)=O | CC(=O)CNS(=O)(=O)CNC(C)=O | -16.2 | -15.5 |
| C=C(O)CNS(=O)(=O)CN=C(C)O | CC(=O)CNS(=O)(=O)CNC(C)=O | -26.9 | -27.5 |
| C=C(O)NCS(=O)(=O)NCC(C)=O | CC(=O)CNS(=O)(=O)CNC(C)=O | -26.7 | -27.0 |